# Computed geometry of C=CC[C@@H](O)[C@H](O)CCC(=O)O, C8H14O4 (gas phase, Å, at the energy minimum)

Rotational constants (GHz): 1.311, 0.607, 0.491

26
C=CC[C@@H](O)[C@H](O)CCC(=O)O C8H14O4
H -0.7944 -0.2429 2.4273
H 2.7586 0.5775 -2.7668
H 0.1484 -1.7181 -3.2482
H 0.7935 -1.9590 -1.6463
C 0.9455 1.5592 3.2687
C 1.0214 -0.0079 -2.4430
O -0.9010 -2.0645 0.4846
C -0.0111 1.7461 2.3577
O 2.3317 -0.2740 -2.6116
O 0.5804 1.1120 -2.5026
H -1.9171 0.9660 1.7927
C -1.1755 -1.0218 -1.6970
H -0.5818 1.1703 -0.2704
H 1.5678 2.3739 3.6096
H 1.1117 0.5847 3.7098
C 0.2193 -1.2650 -2.2566
O 0.9081 -0.1213 0.3520
H 1.4089 0.4640 0.9296
H -2.3128 -0.6877 0.0660
C -0.8713 0.6523 1.8090
H -0.1541 2.7364 1.9376
H -1.8083 -1.8698 -1.9577
H -1.5999 -0.1344 -2.1694
C -0.4551 0.3012 0.3819
C -1.2637 -0.8657 -0.1799
H 0.0508 -2.0114 0.6228